Computed geometry (gas phase, Å, at the energy minimum)

30
C12H13ClN2O2
H -0.797 2.179 1.364
O -0.778 -1.402 1.870
C 0.003 -0.621 2.806
H -0.369 1.942 -2.588
H -0.805 -1.536 -0.163
C 0.531 0.543 1.952
H -1.401 -0.673 4.275
H 0.256 -1.223 -5.433
C 0.941 -1.574 -3.436
H 0.768 -1.263 3.243
Cl 1.574 -3.141 -3.812
N 0.437 0.006 0.601
C -0.105 -1.348 0.647
H 0.101 2.454 2.851
O 1.034 1.957 -0.354
H 0.701 -2.091 0.621
C 0.701 0.786 -0.475
C -0.432 1.704 2.270
N -0.811 -0.010 3.793
H 1.553 -1.697 -1.393
C 0.336 -0.823 -4.433
H -0.611 1.041 -4.894
H 1.562 0.803 2.178
C 1.055 -1.094 -2.138
H -2.341 0.690 2.480
C 0.561 0.173 -1.835
C -0.147 0.444 -4.122
C -1.535 1.069 3.114
H -1.956 1.757 3.843
C -0.025 0.948 -2.834
SMILES: O=C(c1cccc(Cl)c1)N1CO[C@@H]2NCC[C@@H]21

41
C16H20FNO2S
H 1.824 2.610 -1.213
H 2.616 -0.900 -0.163
C -1.068 -1.969 -1.178
C 0.490 0.979 3.850
C 0.854 1.539 1.570
H -0.576 0.096 -2.300
H 2.436 -1.506 2.085
C 1.920 0.462 1.344
C 0.291 -1.623 -0.649
H 2.464 0.761 -0.730
C 1.028 2.843 0.801
C 0.233 0.585 -1.766
H 0.673 3.887 -1.004
C -0.226 1.964 -1.305
C -1.200 -3.165 -1.880
H 0.711 -1.198 2.051
C 1.996 -0.004 -0.115
H 0.275 3.512 1.221
S 1.752 -0.297 4.005
H -4.556 -3.147 -2.376
H -4.326 -1.033 -1.070
N 0.698 -0.317 -0.716
H -0.453 0.503 3.558
C 0.879 2.853 -0.724
C -3.593 -2.799 -2.033
H 1.996 3.266 1.077
F -2.589 -4.685 -2.997
C 1.681 -0.742 2.258
O 0.835 1.977 2.930
H 1.053 0.718 -2.482
H -0.637 2.449 -2.193
O 0.969 -2.494 -0.124
H 0.377 1.455 4.819
C -3.451 -1.621 -1.309
C -2.458 -3.544 -2.305
H 2.891 0.896 1.602
H -1.054 1.867 -0.598
C -2.195 -1.200 -0.889
H -0.126 1.096 1.341
H -0.340 -3.789 -2.073
H -2.091 -0.287 -0.320
SMILES: O=C(c1cccc(F)c1)N1CCCC[C@@H]2OCSC[C@H]2C1

28
C11H10F3NO3
F 4.429 1.668 -0.680
H -0.951 0.847 1.452
H 1.808 -4.259 0.612
F 2.593 1.322 -1.736
C 2.347 -1.033 -0.148
H -0.684 0.795 -1.485
O -2.232 -1.598 -0.117
C 1.615 -3.227 0.360
F 2.560 1.744 0.373
H -0.229 2.079 0.430
O -2.685 0.880 -1.130
N 1.133 -0.567 -0.297
C -2.407 2.275 0.700
C -1.269 -0.889 -0.301
C -1.383 0.579 -0.679
H -0.552 -3.402 0.343
C 3.228 1.123 -0.590
H -3.754 0.573 0.617
C -3.413 1.393 -0.021
C -1.113 1.464 0.568
H 3.700 -2.646 0.275
H -4.274 1.926 -0.414
C 0.120 -1.433 -0.117
H -2.315 3.226 0.179
C 0.309 -2.764 0.213
C 2.668 -2.349 0.177
O 3.427 -0.195 -0.320
H -2.676 2.468 1.736
SMILES: O=C(c1cccc(OC(F)(F)F)n1)[C@@H]1CCCO1

39
C14H17N3O5
H -0.212 0.995 -1.711
H 1.419 -0.699 -2.511
C 1.328 1.560 0.822
C 0.185 -1.925 0.188
H 1.538 -1.621 -4.755
C 0.053 -0.415 -0.082
H -0.713 -0.030 0.586
H 1.935 -2.486 -0.991
N 0.631 -3.014 -3.460
H -1.450 4.937 2.290
C 0.878 -2.737 -0.915
O 2.319 2.254 0.598
H -0.906 -2.574 -2.069
C 0.349 -0.931 -2.520
O -2.825 1.439 5.203
H -0.028 -2.240 -5.346
C -1.355 1.785 3.463
C -0.373 1.235 2.655
H 0.341 4.002 0.844
N 1.262 0.298 0.326
H -0.830 -2.312 0.305
H 2.892 0.811 -0.383
H 0.687 -2.058 1.146
C -1.154 3.903 2.392
H -2.537 3.480 4.002
C -1.766 3.103 3.349
H -1.450 -0.259 -1.617
O -1.614 -0.233 4.546
H -0.073 0.208 2.801
C 0.170 -2.400 -2.210
N -1.979 0.932 4.484
O -0.133 -0.840 -3.852
H 0.800 -3.800 -0.683
C -0.378 -0.067 -1.525
C 0.220 2.045 1.691
C -0.159 3.382 1.574
H 0.016 -3.773 -3.715
C 0.533 -1.937 -4.465
O 2.375 -0.019 -0.457
SMILES: O=C(c1cccc([N+](=O)[O-])c1)N(O)[C@@H]1CC[C@@H]2NCO[C@H]2C1